## Bonds broken and formed, computed (isolated molecules, 298.15 K, bond dissociation enthalpies in kcal/mol, ±0.5 kcal/mol)

CN=NCC(=O)O + Cl -> CN=NCCl + O=CO: ΔH 11.9 kcal/mol
  broken: C-C in CN=NCC(=O)O 77.6, Cl-H in Cl 103.0
  formed: C-Cl in CN=NCCl 70.3, C-H in O=CO 98.4